**Calculated bond strengths (gas phase, 298.15 K, machine-learned potential, ±3 kJ/mol)**

C=CC=C(C(=O)c1ccccc1)[Si](C)(C)C:

bond	radicals formed	bond dissociation enthalpy (kJ/mol)
C-C	C=CC=[C][Si](C)(C)C + O=[C]c1ccccc1	370
C-Si	C=CC=C(C(=O)c1ccccc1)[Si](C)C + [CH3]	383
C-C	C=CC=C([C]=O)[Si](C)(C)C + [c]1ccccc1	397
C-H	C=C[C]=C(C(=O)c1ccccc1)[Si](C)(C)C + [H]	404
C-H	C=[C]C=C(C(=O)c1ccccc1)[Si](C)(C)C + [H]	411
C-Si	C=CC=[C]C(=O)c1ccccc1 + C[Si](C)C	421
C-H	[CH2][Si](C)(C)C(=CC=C)C(=O)c1ccccc1 + [H]	425
C-C	[CH]=C + [CH]=C(C(=O)c1ccccc1)[Si](C)(C)C	468
C-H	[CH]=CC=C(C(=O)c1ccccc1)[Si](C)(C)C + [H]	470
C-H	C=CC=C(C(=O)c1c[c]ccc1)[Si](C)(C)C + [H]	471
C-H	C=CC=C(C(=O)c1cc[c]cc1)[Si](C)(C)C + [H]	472
C-H	C=CC=C(C(=O)c1[c]cccc1)[Si](C)(C)C + [H]	474

C=CC=C(C(=O)c1ccco1)P(C)C:

bond	radicals formed	bond dissociation enthalpy (kJ/mol)
C-P	C=CC=C([P]C)C(=O)c1ccco1 + [CH3]	290
C-P	C=CC=[C]C(=O)c1ccco1 + C[P]C	349
C-C	C=CC=[C]P(C)C + O=[C]c1ccco1	366
C-H	[CH2]P(C)C(=CC=C)C(=O)c1ccco1 + [H]	408
C-H	C=[C]C=C(C(=O)c1ccco1)P(C)C + [H]	409
C-H	C=C[C]=C(C(=O)c1ccco1)P(C)C + [H]	420
C-C	C=CC=C([C]=O)P(C)C + [c]1ccco1	428
C-H	[CH]=CC=C(C(=O)c1ccco1)P(C)C + [H]	468
C-C	[CH]=C + [CH]=C(C(=O)c1ccco1)P(C)C	480
C-H	C=CC=C(C(=O)c1cc[c]o1)P(C)C + [H]	500
C-H	C=CC=C(C(=O)c1[c]cco1)P(C)C + [H]	501
C-H	C=CC=C(C(=O)c1c[c]co1)P(C)C + [H]	502